Computed geometry (isolated molecules, Å, at the energy minimum)

22
C7H11ClO3
O -2.36 -0.14 -2.69
C -3.71 -0.41 -0.75
H -3.74 -1.33 -0.17
H 3.08 -0.88 0.83
H 0.12 0.85 -1.86
C -2.41 -0.31 -1.49
H -1.12 -1.42 -0.23
C 0.10 -0.17 -1.49
H -1.20 0.28 0.17
C 2.85 0.18 0.94
C -1.15 -0.42 -0.66
H 2.38 1.60 2.48
C 1.62 0.54 0.15
Cl 1.43 -0.42 3.16
H -4.54 -0.38 -1.45
H 3.68 0.75 0.51
H 3.61 0.40 2.95
O 1.28 -0.43 -0.70
C 2.70 0.57 2.39
H 0.16 -0.86 -2.33
H -3.79 0.42 -0.04
O 1.02 1.58 0.28

Structure: CC(=O)CCOC(=O)CCCl

22
C7H11FO3
H 0.87 -1.98 -1.98
O -0.66 0.82 -0.94
C -0.17 2.56 0.56
H 1.41 -3.05 0.64
C 0.29 1.70 -0.59
H -0.96 3.22 0.20
O 1.37 1.78 -1.12
C -0.72 1.72 1.69
C -0.27 -2.01 -0.20
H 0.28 0.31 -2.71
C 0.54 -1.25 -1.24
H -0.98 2.33 2.55
C -0.27 -0.17 -1.91
H 0.78 -1.72 1.61
H -1.58 1.14 1.37
H -0.13 -3.25 1.54
H 0.67 3.16 0.89
H 1.44 -0.82 -0.79
H -1.21 -0.57 -2.28
O -1.46 -2.15 -0.33
C 0.49 -2.56 0.97
F 0.26 0.81 2.09

Structure: CC(=O)CCOC(=O)CCF

30
C12H14O4
H 0.46 2.78 -1.38
H 1.58 -0.36 3.52
C -2.03 -0.23 -0.90
C -0.30 0.00 2.63
H -1.76 -1.53 -2.58
O -2.31 0.92 -0.68
O -0.99 0.53 3.46
H 3.15 -0.26 -2.74
H 1.44 1.21 2.73
O -0.74 -0.76 1.63
H 0.44 1.80 0.85
H -0.27 -0.94 -1.83
C 1.21 0.15 2.63
H 1.82 1.78 -3.19
C 2.56 0.19 -1.95
C 1.81 0.20 0.34
H -2.62 0.10 1.69
O 1.88 -0.43 1.54
H -1.23 0.16 -2.85
C 1.06 1.90 -1.19
C 2.56 -0.38 -0.69
H -2.53 -1.59 2.24
C 1.81 1.34 -2.21
H 3.13 -1.27 -0.47
C -2.17 -0.87 1.51
C -1.29 -0.66 -2.13
C 1.05 1.34 0.09
H -3.47 -1.53 -0.05
C -2.41 -1.32 0.09
H -1.86 -2.24 -0.12

Structure: CC(=O)CCOC(=O)COc1ccccc1

21
C6H9NO5
H -1.89 2.27 2.08
O 0.77 -0.99 -2.23
N -1.10 -2.36 0.17
C 0.77 -1.36 -1.09
H 2.27 0.66 -1.24
H 2.39 0.86 0.53
H -0.19 1.23 -1.06
C 1.74 0.63 -0.30
C 0.14 -2.66 -0.63
O 1.30 -0.72 -0.05
H -1.73 2.93 0.43
H -2.16 1.24 0.66
H -0.18 -3.24 -1.48
C -1.57 2.06 1.07
O -1.61 -1.26 0.02
O 0.51 1.44 2.07
C 0.54 1.55 -0.31
C -0.12 1.66 1.06
O -1.52 -3.25 0.87
H 0.79 -3.23 0.02
H 0.85 2.56 -0.60

Structure: CC(=O)CCOC(=O)C[N+](=O)[O-]